Tautomeric equilibria (computed, isolated molecules, 298.15 K, machine-learned potential, ±0.5 kcal/mol)

tautomer A	tautomer B	ΔH (A to B) (kcal/mol)	ΔG (A to B) (kcal/mol)
OC1=CC=CC(=CC2CO2)C1	Oc1cccc(CC2CO2)c1	-27.2	-26.6
OC1=CC(=CC2CO2)CC=C1	Oc1cccc(CC2CO2)c1	-28.4	-27.7
O=C1C=CC=C(CC2CO2)C1	Oc1cccc(CC2CO2)c1	-17.3	-16.5
O=C1CC=CC(=CC2CO2)C1	Oc1cccc(CC2CO2)c1	-21.0	-20.2
C=C(O)OC=Cc1cccc(C#CC)c1	CC#Cc1cccc(C=COC(C)=O)c1	-25.9	-26.1
N=c1cc(CN)cc(-c2ccccc2)[nH]1	NCc1cc(N)nc(-c2ccccc2)c1	-13.6	-13.6
CSc1cc[nH]c(=N)c1	CSc1ccnc(N)c1	-14.6	-14.6